## Computed conformers (isolated molecules, atoms numbered as in the SMILES, hydrogens last, from a machine-learned potential, ±0.004 eV)

### CC(=O)NCC(=O)S(C)(=O)=O

conformer,shape,energy above the lowest (eV)
1,C1-C2-N4-C5 -170°; C2-N4-C5-C6 67°; N4-C5-C6-O7 -152°; C5-C6-S8-C9 164°,0.000
2,C1-C2-N4-C5 -171°; C2-N4-C5-C6 36°; N4-C5-C6-O7 -140°; C5-C6-S8-C9 -142°,0.054
3,C1-C2-N4-C5 -180°; C2-N4-C5-C6 -180°; N4-C5-C6-O7 -1°; C5-C6-S8-C9 180°,0.062
4,C1-C2-N4-C5 -174°; C2-N4-C5-C6 118°; N4-C5-C6-O7 0°; C5-C6-S8-C9 178°,0.073
5,C1-C2-N4-C5 -175°; C2-N4-C5-C6 54°; N4-C5-C6-O7 40°; C5-C6-S8-C9 123°,0.081

### COCCOCOCCO

conformer,shape,energy above the lowest (eV)
1,C1-O2-C3-C4 -175°; O2-C3-C4-O5 62°; C3-C4-O5-C6 67°; C4-O5-C6-O7 -87°; O5-C6-O7-C8 -87°; hydrogen bond O10-H···O2 1.89 Å,0.000
2,C1-O2-C3-C4 -177°; O2-C3-C4-O5 70°; C3-C4-O5-C6 -95°; C4-O5-C6-O7 -72°; O5-C6-O7-C8 -66°,0.080
3,C1-O2-C3-C4 176°; O2-C3-C4-O5 -69°; C3-C4-O5-C6 96°; C4-O5-C6-O7 73°; O5-C6-O7-C8 65°; hydrogen bond O10-H···O7 2.30 Å,0.133
4,C1-O2-C3-C4 -178°; O2-C3-C4-O5 -56°; C3-C4-O5-C6 -49°; C4-O5-C6-O7 -57°; O5-C6-O7-C8 -63°,0.149
5,C1-O2-C3-C4 85°; O2-C3-C4-O5 85°; C3-C4-O5-C6 -68°; C4-O5-C6-O7 83°; O5-C6-O7-C8 -178°; hydrogen bond O10-H···O2 1.90 Å,0.175

### C#CCC(=O)C(=O)Cc1ccc(C)cc1

conformer,shape,energy above the lowest (eV)
1,C2-C3-C4-O5 -113°; C3-C4-C6-O7 34°; C4-C6-C8-C9 72°; C6-C8-C9-C10 80°,0.000
2,C2-C3-C4-O5 1°; C3-C4-C6-O7 14°; C4-C6-C8-C9 78°; C6-C8-C9-C10 81°,0.014
3,C2-C3-C4-O5 0°; C3-C4-C6-O7 -14°; C4-C6-C8-C9 -77°; C6-C8-C9-C10 100°,0.015
4,C2-C3-C4-O5 0°; C3-C4-C6-O7 15°; C4-C6-C8-C9 76°; C6-C8-C9-C10 -99°,0.015
5,C2-C3-C4-O5 0°; C3-C4-C6-O7 14°; C4-C6-C8-C9 78°; C6-C8-C9-C10 79°,0.015

### COC(=O)c1nc([N+](=O)[O-])cs1

conformer,shape,energy above the lowest (eV)
1,C1-O2-C3-O4 0°; O2-C3-C5-N6 0°; N6-C7-N8-O9 0°,0.000
2,C1-O2-C3-O4 0°; O2-C3-C5-N6 -180°; N6-C7-N8-O9 -180°,0.053
3,C1-O2-C3-O4 -180°; O2-C3-C5-N6 1°; N6-C7-N8-O9 0°,0.272

### CON1CC[C@@H](Br)CC1=O

conformer,shape,energy above the lowest (eV)
1,C1-O2-N3-C4 127°,0.000
2,C1-O2-N3-C4 -128°,0.000
3,C1-O2-N3-C4 107°,0.053
4,C1-O2-N3-C4 -130°,0.200
5,C1-O2-N3-C4 131°,0.251

### C=C(CN)CO/C=C/Cl

conformer,shape,energy above the lowest (eV)
1,C1-C2-C3-N4 -123°; C2-C3-N4-H14 69°; C1-C2-C5-O6 -4°; C2-C5-O6-C7 180°; C5-O6-C7-C8 0°,0.000
2,C1-C2-C3-N4 -125°; C2-C3-N4-H14 -67°; C1-C2-C5-O6 -133°; C2-C5-O6-C7 -178°; C5-O6-C7-C8 0°,0.015
3,C1-C2-C3-N4 -7°; C2-C3-N4-H14 -69°; C1-C2-C5-O6 121°; C2-C5-O6-C7 178°; C5-O6-C7-C8 1°,0.023
4,C1-C2-C3-N4 0°; C2-C3-N4-H14 -59°; C1-C2-C5-O6 0°; C2-C5-O6-C7 -180°; C5-O6-C7-C8 0°,0.032
5,C1-C2-C3-N4 10°; C2-C3-N4-H14 67°; C1-C2-C5-O6 2°; C2-C5-O6-C7 179°; C5-O6-C7-C8 0°,0.055